Bond lengths and angles (calculated, isolated molecules, atoms numbered as in the SMILES, hydrogens last)

**O=C(C[SiH3])SCCO**

bond: length (Å)
- O1=C2: 1.213
- C2-C3: 1.495
- C3-Si4: 1.891
- C2-S5: 1.772
- S5-C6: 1.803
- C6-C7: 1.520
- C7-O8: 1.410

angle: value (degrees)
- O1-C2-C3: 123.3
- O1-C2-S5: 123.3
- C3-C2-S5: 113.4
- C2-C3-Si4: 110.5
- C2-S5-C6: 99.7
- S5-C6-C7: 113.7
- C6-C7-O8: 113.5

**O=C(C[SiH3])SCc1ccco1**

bond: length (Å)
- O1=C2: 1.208
- C2-C3: 1.498
- C3-Si4: 1.888
- C2-S5: 1.777
- S5-C6: 1.818
- C6-C7: 1.477
- C7:C8: 1.357
- C8:C9: 1.432
- C9:C10: 1.354
- C10:O11: 1.360
- O11:C7: 1.363

angle: value (degrees)
- O1-C2-C3: 123.8
- O1-C2-S5: 123.0
- C3-C2-S5: 113.1
- C2-C3-Si4: 110.7
- C2-S5-C6: 98.5
- S5-C6-C7: 112.8
- C6-C7-C8: 133.0
- C6-C7-O11: 116.6
- C8-C7-O11: 110.3
- C7-C8-C9: 106.2
- C8-C9-C10: 106.1
- C9-C10-O11: 110.7
- C10-O11-C7: 106.7

**O=C(Cc1ccc(C(F)(F)F)cc1)SCCF**

bond: length (Å)
- O1=C2: 1.205
- C2-C3: 1.517
- C3-C4: 1.508
- C4:C5: 1.395
- C5:C6: 1.387
- C6:C7: 1.391
- C7-C8: 1.499
- C8-F9: 1.342
- C8-F10: 1.337
- C8-F11: 1.337
- C7:C12: 1.389
- C12:C13: 1.389
- C2-S14: 1.773
- S14-C15: 1.801
- C15-C16: 1.512
- C16-F17: 1.387
- C13:C4: 1.393

angle: value (degrees)
- O1-C2-C3: 123.4
- O1-C2-S14: 123.6
- C3-C2-S14: 113.0
- C2-C3-C4: 109.5
- C3-C4-C5: 120.1
- C3-C4-C13: 120.6
- C5-C4-C13: 119.3
- C4-C5-C6: 120.4
- C5-C6-C7: 119.7
- C6-C7-C8: 119.9
- C6-C7-C12: 120.4
- C8-C7-C12: 119.6
- C7-C8-F9: 111.6
- C7-C8-F10: 111.9

**O=C(Cc1ccc(C(F)(F)F)cc1)SCCl**

bond: length (Å)
- O1=C2: 1.203
- C2-C3: 1.514
- C3-C4: 1.510
- C4:C5: 1.395
- C5:C6: 1.388
- C6:C7: 1.391
- C7-C8: 1.499
- C8-F9: 1.338
- C8-F10: 1.341
- C8-F11: 1.336
- C7:C12: 1.389
- C12:C13: 1.389
- C2-S14: 1.782
- S14-C15: 1.787
- C15-Cl16: 1.778
- C13:C4: 1.392

angle: value (degrees)
- O1-C2-C3: 123.7
- O1-C2-S14: 123.4
- C3-C2-S14: 112.8
- C2-C3-C4: 109.8
- C3-C4-C5: 120.1
- C3-C4-C13: 120.6
- C5-C4-C13: 119.3
- C4-C5-C6: 120.4
- C5-C6-C7: 119.7
- C6-C7-C8: 120.2
- C6-C7-C12: 120.4
- C8-C7-C12: 119.4
- C7-C8-F9: 111.8
- C7-C8-F10: 111.6

**O=C(Cc1ccc(Cl)cc1)SCCCO**

bond: length (Å)
- O1=C2: 1.208
- C2-C3: 1.518
- C3-C4: 1.508
- C4:C5: 1.393
- C5:C6: 1.390
- C6:C7: 1.387
- C7-Cl8: 1.732
- C7:C9: 1.389
- C9:C10: 1.389
- C2-S11: 1.767
- S11-C12: 1.807
- C12-C13: 1.522
- C13-C14: 1.512
- C14-O15: 1.424
- C10:C4: 1.395

angle: value (degrees)
- O1-C2-C3: 123.0
- O1-C2-S11: 123.9
- C3-C2-S11: 113.1
- C2-C3-C4: 109.2
- C3-C4-C5: 120.7
- C3-C4-C10: 120.2
- C5-C4-C10: 119.0
- C4-C5-C6: 120.9
- C5-C6-C7: 119.0
- C6-C7-Cl8: 119.5
- C6-C7-C9: 121.1
- Cl8-C7-C9: 119.4
- C7-C9-C10: 119.2
- C9-C10-C4: 120.8